# Bond lengths and angles of N#C[C@@H](CCc1ccccc1)CC(=O)O, computed (gas phase, atoms numbered as in the SMILES, hydrogens last)

| bond | length (Å) |
| --- | --- |
| N1#C2 | 1.157 |
| C2-C3 | 1.467 |
| C3-C4 | 1.532 |
| C4-C5 | 1.527 |
| C5-C6 | 1.504 |
| C6:C7 | 1.394 |
| C7:C8 | 1.391 |
| C8:C9 | 1.390 |
| C9:C10 | 1.391 |
| C10:C11 | 1.390 |
| C3-C12 | 1.528 |
| C12-C13 | 1.505 |
| C13=O14 | 1.203 |
| C13-O15 | 1.345 |
| C11:C6 | 1.395 |
| C3-H16 | 1.092 |
| C4-H17 | 1.090 |
| C4-H18 | 1.092 |
| C5-H19 | 1.092 |
| C5-H20 | 1.092 |
| C7-H21 | 1.083 |
| C8-H22 | 1.081 |
| C9-H23 | 1.081 |
| C10-H24 | 1.081 |
| C11-H25 | 1.083 |
| C12-H26 | 1.091 |
| C12-H27 | 1.090 |
| O15-H28 | 0.966 |

| angle | value (degrees) |
| --- | --- |
| N1-C2-C3 | 178.7 |
| C2-C3-C4 | 110.2 |
| C2-C3-C12 | 109.5 |
| C4-C3-C12 | 112.2 |
| C3-C4-C5 | 112.8 |
| C4-C5-C6 | 111.3 |
| C5-C6-C7 | 120.7 |
| C5-C6-C11 | 120.6 |
| C7-C6-C11 | 118.7 |
| C6-C7-C8 | 120.8 |
| C7-C8-C9 | 120.1 |
| C8-C9-C10 | 119.6 |
| C9-C10-C11 | 120.1 |
| C10-C11-C6 | 120.7 |